Bond strengths (computed, isolated molecules, 298.15 K, some bonds left out, from a machine-learned potential, ±0.6 kcal/mol)

Brc1ccc(-c2ccccc2)nc1:

{"bond": "C-Br", "radicals_formed": "[Br] (bromine atom) + [c]1ccc(-c2ccccc2)nc1", "bond_dissociation_enthalpy_kcal_per_mol": 82.3}
{"bond": "C-H", "radicals_formed": "Brc1[c]nc(-c2ccccc2)cc1 + [H] (hydrogen atom)", "bond_dissociation_enthalpy_kcal_per_mol": 108.0}
{"bond": "C-H", "radicals_formed": "Brc1ccc(-c2[c]cccc2)nc1 + [H] (hydrogen atom)", "bond_dissociation_enthalpy_kcal_per_mol": 111.4}
{"bond": "C-H", "radicals_formed": "Brc1c[c]c(-c2ccccc2)nc1 + [H] (hydrogen atom)", "bond_dissociation_enthalpy_kcal_per_mol": 111.5}
{"bond": "C-H", "radicals_formed": "Brc1ccc(-c2c[c]ccc2)nc1 + [H] (hydrogen atom)", "bond_dissociation_enthalpy_kcal_per_mol": 112.7}
{"bond": "C-H", "radicals_formed": "Brc1ccc(-c2cc[c]cc2)nc1 + [H] (hydrogen atom)", "bond_dissociation_enthalpy_kcal_per_mol": 112.9}
{"bond": "C-H", "radicals_formed": "Brc1[c]cc(-c2ccccc2)nc1 + [H] (hydrogen atom)", "bond_dissociation_enthalpy_kcal_per_mol": 113.4}
{"bond": "C-C", "radicals_formed": "Brc1cc[c]nc1 + [c]1ccccc1 (phenyl radical)", "bond_dissociation_enthalpy_kcal_per_mol": 115.0}

O=C1CC(c2ccccc2)C(=O)N1:

{"bond": "C-H", "radicals_formed": "O=C1C[C](c2ccccc2)C(=O)N1 + [H] (hydrogen atom)", "bond_dissociation_enthalpy_kcal_per_mol": 80.5}
{"bond": "C-H", "radicals_formed": "O=C1[CH]C(c2ccccc2)C(=O)N1 + [H] (hydrogen atom)", "bond_dissociation_enthalpy_kcal_per_mol": 94.8}
{"bond": "C-C", "radicals_formed": "O=C1[CH]CC(=O)N1 + [c]1ccccc1 (phenyl radical)", "bond_dissociation_enthalpy_kcal_per_mol": 95.8}
{"bond": "C-H", "radicals_formed": "O=C1CC(c2[c]cccc2)C(=O)N1 + [H] (hydrogen atom)", "bond_dissociation_enthalpy_kcal_per_mol": 111.8}
{"bond": "C-H", "radicals_formed": "O=C1CC(c2c[c]ccc2)C(=O)N1 + [H] (hydrogen atom)", "bond_dissociation_enthalpy_kcal_per_mol": 112.9}
{"bond": "C-H", "radicals_formed": "O=C1CC(c2cc[c]cc2)C(=O)N1 + [H] (hydrogen atom)", "bond_dissociation_enthalpy_kcal_per_mol": 113.1}

COP(=O)(CC(=O)CSC)OC:

{"bond": "C-S", "radicals_formed": "[CH2]C(=O)CP(=O)(OC)OC + C[S]", "bond_dissociation_enthalpy_kcal_per_mol": 68.4}
{"bond": "C-S", "radicals_formed": "COP(=O)(CC(=O)C[S])OC + [CH3] (methyl radical)", "bond_dissociation_enthalpy_kcal_per_mol": 74.8}
{"bond": "C-C", "radicals_formed": "COP(=O)(C[C]=O)OC + [CH2]SC", "bond_dissociation_enthalpy_kcal_per_mol": 79.8}
{"bond": "C-H", "radicals_formed": "COP(=O)(CC(=O)[CH]SC)OC + [H] (hydrogen atom)", "bond_dissociation_enthalpy_kcal_per_mol": 84.7}
{"bond": "C-C", "radicals_formed": "[CH2]P(=O)(OC)OC + CSC[C]=O", "bond_dissociation_enthalpy_kcal_per_mol": 86.2}
{"bond": "C-P", "radicals_formed": "CO[P](=O)OC + [CH2]C(=O)CSC", "bond_dissociation_enthalpy_kcal_per_mol": 87.0}
{"bond": "C-O", "radicals_formed": "[CH3] (methyl radical) + COP([O])(=O)CC(=O)CSC", "bond_dissociation_enthalpy_kcal_per_mol": 92.2}
{"bond": "C-H", "radicals_formed": "[CH2]SCC(=O)CP(=O)(OC)OC + [H] (hydrogen atom)", "bond_dissociation_enthalpy_kcal_per_mol": 95.5}
{"bond": "C-H", "radicals_formed": "COP(=O)([CH]C(=O)CSC)OC + [H] (hydrogen atom)", "bond_dissociation_enthalpy_kcal_per_mol": 97.4}
{"bond": "C-H", "radicals_formed": "[CH2]OP(=O)(CC(=O)CSC)OC + [H] (hydrogen atom)", "bond_dissociation_enthalpy_kcal_per_mol": 100.3}
{"bond": "O-P", "radicals_formed": "C[O] (methoxy radical) + CO[P](=O)CC(=O)CSC", "bond_dissociation_enthalpy_kcal_per_mol": 110.7}

C#Cc1nccc(S(C)(=O)=O)n1:

{"bond": "C-S", "radicals_formed": "C#Cc1nccc([S](=O)=O)n1 + [CH3] (methyl radical)", "bond_dissociation_enthalpy_kcal_per_mol": 73.9}
{"bond": "C-S", "radicals_formed": "C#Cc1n[c]ccn1 + C[S](=O)=O", "bond_dissociation_enthalpy_kcal_per_mol": 74.0}
{"bond": "C-H", "radicals_formed": "C#Cc1nccc(S([CH2])(=O)=O)n1 + [H] (hydrogen atom)", "bond_dissociation_enthalpy_kcal_per_mol": 104.9}
{"bond": "C-H", "radicals_formed": "C#Cc1n[c]cc(S(C)(=O)=O)n1 + [H] (hydrogen atom)", "bond_dissociation_enthalpy_kcal_per_mol": 107.5}
{"bond": "C-H", "radicals_formed": "C#Cc1nc[c]c(S(C)(=O)=O)n1 + [H] (hydrogen atom)", "bond_dissociation_enthalpy_kcal_per_mol": 117.4}
{"bond": "C-C", "radicals_formed": "[C]#C + CS(=O)(=O)c1ccn[c]n1", "bond_dissociation_enthalpy_kcal_per_mol": 133.7}
{"bond": "C-H", "radicals_formed": "[C]#Cc1nccc(S(C)(=O)=O)n1 + [H] (hydrogen atom)", "bond_dissociation_enthalpy_kcal_per_mol": 134.2}

NC(=O)NC(F)(F)F:

{"bond": "C-N", "radicals_formed": "N[C]=O + [NH]C(F)(F)F", "bond_dissociation_enthalpy_kcal_per_mol": 96.2}
{"bond": "C-N", "radicals_formed": "[NH2] (amino radical) + O=[C]NC(F)(F)F", "bond_dissociation_enthalpy_kcal_per_mol": 100.2}
{"bond": "C-N", "radicals_formed": "[NH]C(N)=O + F[C](F)F", "bond_dissociation_enthalpy_kcal_per_mol": 102.3}
{"bond": "N-H", "radicals_formed": "NC(=O)[N]C(F)(F)F + [H] (hydrogen atom)", "bond_dissociation_enthalpy_kcal_per_mol": 111.5}
{"bond": "N-H", "radicals_formed": "[NH]C(=O)NC(F)(F)F + [H] (hydrogen atom)", "bond_dissociation_enthalpy_kcal_per_mol": 111.5}
{"bond": "C-F", "radicals_formed": "NC(=O)N[C](F)F + [F] (fluorine atom)", "bond_dissociation_enthalpy_kcal_per_mol": 124.4}

CC(C)c1ccc(-c2ccccc2)nn1:

{"bond": "C-C", "radicals_formed": "[CH3] (methyl radical) + C[CH]c1ccc(-c2ccccc2)nn1", "bond_dissociation_enthalpy_kcal_per_mol": 76.9}
{"bond": "C-H", "radicals_formed": "C[C](C)c1ccc(-c2ccccc2)nn1 + [H] (hydrogen atom)", "bond_dissociation_enthalpy_kcal_per_mol": 86.0}
{"bond": "C-C", "radicals_formed": "C[CH]C (isopropyl radical) + [c]1ccc(-c2ccccc2)nn1", "bond_dissociation_enthalpy_kcal_per_mol": 99.9}
{"bond": "C-H", "radicals_formed": "[CH2]C(C)c1ccc(-c2ccccc2)nn1 + [H] (hydrogen atom)", "bond_dissociation_enthalpy_kcal_per_mol": 101.7}
{"bond": "C-H", "radicals_formed": "CC(C)c1c[c]c(-c2ccccc2)nn1 + [H] (hydrogen atom)", "bond_dissociation_enthalpy_kcal_per_mol": 109.6}
{"bond": "C-H", "radicals_formed": "CC(C)c1[c]cc(-c2ccccc2)nn1 + [H] (hydrogen atom)", "bond_dissociation_enthalpy_kcal_per_mol": 110.4}
{"bond": "C-H", "radicals_formed": "CC(C)c1ccc(-c2[c]cccc2)nn1 + [H] (hydrogen atom)", "bond_dissociation_enthalpy_kcal_per_mol": 111.4}
{"bond": "C-H", "radicals_formed": "CC(C)c1ccc(-c2c[c]ccc2)nn1 + [H] (hydrogen atom)", "bond_dissociation_enthalpy_kcal_per_mol": 112.7}
{"bond": "C-H", "radicals_formed": "CC(C)c1ccc(-c2cc[c]cc2)nn1 + [H] (hydrogen atom)", "bond_dissociation_enthalpy_kcal_per_mol": 112.9}
{"bond": "C-C", "radicals_formed": "CC(C)c1cc[c]nn1 + [c]1ccccc1 (phenyl radical)", "bond_dissociation_enthalpy_kcal_per_mol": 115.6}

CC(C)(C)c1cc(C(=O)O)ccn1:

{"bond": "C-C", "radicals_formed": "[CH3] (methyl radical) + C[C](C)c1cc(C(=O)O)ccn1", "bond_dissociation_enthalpy_kcal_per_mol": 75.9}
{"bond": "C-C", "radicals_formed": "C[C](C)C (tert-butyl radical) + O=C(O)c1c[c]ncc1", "bond_dissociation_enthalpy_kcal_per_mol": 96.9}
{"bond": "C-H", "radicals_formed": "[CH2]C(C)(C)c1cc(C(=O)O)ccn1 + [H] (hydrogen atom)", "bond_dissociation_enthalpy_kcal_per_mol": 102.4}
{"bond": "C-C", "radicals_formed": "CC(C)(C)c1c[c]ccn1 + O=[C]O", "bond_dissociation_enthalpy_kcal_per_mol": 104.7}
{"bond": "C-H", "radicals_formed": "CC(C)(C)c1cc(C(=O)O)c[c]n1 + [H] (hydrogen atom)", "bond_dissociation_enthalpy_kcal_per_mol": 107.0}
{"bond": "O-H", "radicals_formed": "CC(C)(C)c1cc(C([O])=O)ccn1 + [H] (hydrogen atom)", "bond_dissociation_enthalpy_kcal_per_mol": 110.1}
{"bond": "C-O", "radicals_formed": "CC(C)(C)c1cc([C]=O)ccn1 + [OH] (hydroxyl radical)", "bond_dissociation_enthalpy_kcal_per_mol": 110.2}
{"bond": "C-H", "radicals_formed": "CC(C)(C)c1[c]c(C(=O)O)ccn1 + [H] (hydrogen atom)", "bond_dissociation_enthalpy_kcal_per_mol": 113.0}
{"bond": "C-H", "radicals_formed": "CC(C)(C)c1cc(C(=O)O)[c]cn1 + [H] (hydrogen atom)", "bond_dissociation_enthalpy_kcal_per_mol": 114.8}

CP(C)C(N)C(=O)NCCc1ccccc1:

{"bond": "C-P", "radicals_formed": "C[P]C + N[CH]C(=O)NCCc1ccccc1", "bond_dissociation_enthalpy_kcal_per_mol": 57.4}
{"bond": "C-C", "radicals_formed": "[CH2]NC(=O)C(N)P(C)C + [CH2]c1ccccc1 (benzyl radical)", "bond_dissociation_enthalpy_kcal_per_mol": 72.1}
{"bond": "C-P", "radicals_formed": "[CH3] (methyl radical) + C[P]C(N)C(=O)NCCc1ccccc1", "bond_dissociation_enthalpy_kcal_per_mol": 74.9}
{"bond": "C-N", "radicals_formed": "CP(C)[CH]C(=O)NCCc1ccccc1 + [NH2] (amino radical)", "bond_dissociation_enthalpy_kcal_per_mol": 79.8}
{"bond": "C-H", "radicals_formed": "CP(C)[C](N)C(=O)NCCc1ccccc1 + [H] (hydrogen atom)", "bond_dissociation_enthalpy_kcal_per_mol": 80.0}
{"bond": "C-C", "radicals_formed": "CP(C)[CH]N + O=[C]NCCc1ccccc1", "bond_dissociation_enthalpy_kcal_per_mol": 80.9}
{"bond": "C-H", "radicals_formed": "CP(C)C(N)C(=O)NC[CH]c1ccccc1 + [H] (hydrogen atom)", "bond_dissociation_enthalpy_kcal_per_mol": 90.9}
{"bond": "C-H", "radicals_formed": "CP(C)C(N)C(=O)N[CH]Cc1ccccc1 + [H] (hydrogen atom)", "bond_dissociation_enthalpy_kcal_per_mol": 95.4}
{"bond": "N-H", "radicals_formed": "CP(C)C([NH])C(=O)NCCc1ccccc1 + [H] (hydrogen atom)", "bond_dissociation_enthalpy_kcal_per_mol": 99.5}
{"bond": "C-N", "radicals_formed": "CP(C)C(N)[C]=O + [NH]CCc1ccccc1", "bond_dissociation_enthalpy_kcal_per_mol": 101.0}
{"bond": "C-H", "radicals_formed": "[CH2]P(C)C(N)C(=O)NCCc1ccccc1 + [H] (hydrogen atom)", "bond_dissociation_enthalpy_kcal_per_mol": 101.6}
{"bond": "C-N", "radicals_formed": "CP(C)C(N)C([NH])=O + [CH2]Cc1ccccc1", "bond_dissociation_enthalpy_kcal_per_mol": 101.7}
{"bond": "C-C", "radicals_formed": "[CH2]CNC(=O)C(N)P(C)C + [c]1ccccc1 (phenyl radical)", "bond_dissociation_enthalpy_kcal_per_mol": 106.6}
{"bond": "N-H", "radicals_formed": "CP(C)C(N)C(=O)[N]CCc1ccccc1 + [H] (hydrogen atom)", "bond_dissociation_enthalpy_kcal_per_mol": 110.8}
{"bond": "C-H", "radicals_formed": "CP(C)C(N)C(=O)NCCc1cc[c]cc1 + [H] (hydrogen atom)", "bond_dissociation_enthalpy_kcal_per_mol": 113.6}
{"bond": "C-H", "radicals_formed": "CP(C)C(N)C(=O)NCCc1[c]cccc1 + [H] (hydrogen atom)", "bond_dissociation_enthalpy_kcal_per_mol": 114.0}
{"bond": "C-H", "radicals_formed": "CP(C)C(N)C(=O)NCCc1c[c]ccc1 + [H] (hydrogen atom)", "bond_dissociation_enthalpy_kcal_per_mol": 114.4}